# Conformers (computed, isolated molecules, atoms numbered as in the SMILES, hydrogens last, ±0.4 kJ/mol)

## COCc1ccnc(Oc2ccccc2)n1

{"conformer": "1", "shape": "C1-O2-C3-C4 178°; O2-C3-C4-C5 -3°; N7-C8-O9-C10 -179°; C8-O9-C10-C11 84°", "delta_e_kj_per_mol": 0.00}
{"conformer": "2", "shape": "C1-O2-C3-C4 178°; O2-C3-C4-C5 0°; N7-C8-O9-C10 175°; C8-O9-C10-C11 98°", "delta_e_kj_per_mol": 0.02}
{"conformer": "3", "shape": "C1-O2-C3-C4 180°; O2-C3-C4-C5 0°; N7-C8-O9-C10 -3°; C8-O9-C10-C11 -86°", "delta_e_kj_per_mol": 0.08}
{"conformer": "4", "shape": "C1-O2-C3-C4 -79°; O2-C3-C4-C5 -19°; N7-C8-O9-C10 177°; C8-O9-C10-C11 -90°", "delta_e_kj_per_mol": 2.18}
{"conformer": "5", "shape": "C1-O2-C3-C4 78°; O2-C3-C4-C5 21°; N7-C8-O9-C10 -6°; C8-O9-C10-C11 -74°", "delta_e_kj_per_mol": 2.38}

## COCc1nccc(-c2ccco2)n1

{"conformer": "1", "shape": "C1-O2-C3-C4 -75°; O2-C3-C4-N5 -5°; C7-C8-C9-C10 180°", "delta_e_kj_per_mol": 0.00}
{"conformer": "2", "shape": "C1-O2-C3-C4 71°; O2-C3-C4-N5 -98°; C7-C8-C9-C10 179°", "delta_e_kj_per_mol": 0.50}
{"conformer": "3", "shape": "C1-O2-C3-C4 -72°; O2-C3-C4-N5 -84°; C7-C8-C9-C10 179°", "delta_e_kj_per_mol": 0.90}
{"conformer": "4", "shape": "C1-O2-C3-C4 180°; O2-C3-C4-N5 -94°; C7-C8-C9-C10 177°", "delta_e_kj_per_mol": 2.11}
{"conformer": "5", "shape": "C1-O2-C3-C4 -179°; O2-C3-C4-N5 -83°; C7-C8-C9-C10 -179°", "delta_e_kj_per_mol": 2.33}

## COCc1nccc(C(C)=O)n1

{"conformer": "1", "shape": "C1-O2-C3-C4 -76°; O2-C3-C4-N5 175°; C7-C8-C9-C10 -179°", "delta_e_kj_per_mol": 0.00}
{"conformer": "2", "shape": "C1-O2-C3-C4 78°; O2-C3-C4-N5 -3°; C7-C8-C9-C10 179°", "delta_e_kj_per_mol": 1.64}
{"conformer": "3", "shape": "C1-O2-C3-C4 72°; O2-C3-C4-N5 -99°; C7-C8-C9-C10 179°", "delta_e_kj_per_mol": 1.66}
{"conformer": "4", "shape": "C1-O2-C3-C4 -180°; O2-C3-C4-N5 101°; C7-C8-C9-C10 -177°", "delta_e_kj_per_mol": 2.73}
{"conformer": "5", "shape": "C1-O2-C3-C4 -74°; O2-C3-C4-N5 -87°; C7-C8-C9-C10 179°", "delta_e_kj_per_mol": 2.91}

## COCc1nccc(Cl)n1

{"conformer": "1", "shape": "C1-O2-C3-C4 -74°; O2-C3-C4-N5 -86°", "delta_e_kj_per_mol": 0.00}
{"conformer": "2", "shape": "C1-O2-C3-C4 73°; O2-C3-C4-N5 -95°", "delta_e_kj_per_mol": 0.15}
{"conformer": "3", "shape": "C1-O2-C3-C4 -180°; O2-C3-C4-N5 -90°", "delta_e_kj_per_mol": 0.85}

## COCc1nccc(O)n1

{"conformer": "1", "shape": "C1-O2-C3-C4 70°; O2-C3-C4-N5 -111°; C7-C8-O9-H18 180°", "delta_e_kj_per_mol": 0.00}
{"conformer": "2", "shape": "C1-O2-C3-C4 -180°; O2-C3-C4-N5 -101°; C7-C8-O9-H18 179°", "delta_e_kj_per_mol": 2.05}
{"conformer": "3", "shape": "C1-O2-C3-C4 -71°; O2-C3-C4-N5 -83°; C7-C8-O9-H18 -179°", "delta_e_kj_per_mol": 2.55}
{"conformer": "4", "shape": "C1-O2-C3-C4 -72°; O2-C3-C4-N5 -85°; C7-C8-O9-H18 0°", "delta_e_kj_per_mol": 21.84}
{"conformer": "5", "shape": "C1-O2-C3-C4 74°; O2-C3-C4-N5 -95°; C7-C8-O9-H18 0°", "delta_e_kj_per_mol": 21.94}

## COCc1nccc(OC)n1

{"conformer": "1", "shape": "C1-O2-C3-C4 65°; O2-C3-C4-N5 -134°; C7-C8-O9-C10 -180°", "delta_e_kj_per_mol": 0.00}
{"conformer": "2", "shape": "C1-O2-C3-C4 -65°; O2-C3-C4-N5 123°; C7-C8-O9-C10 -179°", "delta_e_kj_per_mol": 0.11}
{"conformer": "3", "shape": "C1-O2-C3-C4 -177°; O2-C3-C4-N5 -117°; C7-C8-O9-C10 179°", "delta_e_kj_per_mol": 2.69}
{"conformer": "4", "shape": "C1-O2-C3-C4 180°; O2-C3-C4-N5 -98°; C7-C8-O9-C10 179°", "delta_e_kj_per_mol": 2.90}
{"conformer": "5", "shape": "C1-O2-C3-C4 -72°; O2-C3-C4-N5 -85°; C7-C8-O9-C10 179°", "delta_e_kj_per_mol": 3.37}